Computed reaction enthalpies from bond strengths (gas phase, 298.15 K, bond dissociation enthalpies in kcal/mol, ±0.5 kcal/mol):

CC(O)Cc1ccccc1 + hydrogen chloride, Cl → OC(Cl)Cc1ccccc1 + methane, C: ΔH 1.9 kcal/mol
  broken: C-C in CC(O)Cc1ccccc1 87.9, Cl-H in hydrogen chloride, Cl 103.0
  formed: C-Cl in OC(Cl)Cc1ccccc1 84.3, C-H in methane, C 104.7